# Vibrations (computed, isolated molecules, harmonic)

## CC(=O)N[C@@H]1Cc2nocc2SC[C@H]1C(=O)Nc1ccccc1, C16H17N3O3S

Frequencies (harmonic, cm-1): 26, 30, 34, 59, 65, 81, 89, 103, 112, 135, 164, 166, 189, 227, 247, 274, 284, 308, 337, 354, 388, 404, 413, 417, 432, 451, 498, 507, 520, 582, 604, 623, 631, 653, 679, 700, 702, 711, 768, 772, 808, 817, 826, 848, 851, 857, 896, 912, 922, 926, 930, 986, 999, 1005, 1016, 1017, 1049, 1053, 1063, 1079, 1096, 1109, 1125, 1132, 1148, 1167, 1173, 1186, 1200, 1245, 1270, 1274, 1288, 1300, 1308, 1331, 1336, 1357, 1362, 1395, 1405, 1409, 1440, 1462, 1476, 1479, 1482, 1494, 1514, 1535, 1562, 1582, 1612, 1649, 1652, 1717, 1746, 3053, 3060, 3061, 3068, 3094, 3121, 3122, 3133, 3154, 3166, 3187, 3196, 3210, 3252, 3276, 3570, 3654
Zero-point energy: 831.4 kJ/mol
Entropy at 298.15 K (vibrations below 60 cm^-1 counted as 60): 626.2 J/(mol K)
Rotational constants (GHz): 0.576, 0.128, 0.115

## CC(=O)N[C@@H]1[N@@](C)[C@@]1(C)C(=O)Nc1ccccc1, C13H17N3O2

Frequencies (harmonic, cm-1): 34, 42, 50, 59, 71, 82, 94, 134, 161, 178, 189, 206, 218, 258, 272, 297, 332, 355, 362, 395, 412, 414, 440, 519, 533, 602, 619, 628, 639, 701, 705, 750, 768, 787, 800, 840, 855, 872, 925, 942, 972, 988, 1000, 1004, 1016, 1039, 1050, 1063, 1077, 1103, 1106, 1143, 1172, 1175, 1185, 1199, 1209, 1210, 1270, 1280, 1305, 1350, 1356, 1358, 1407, 1413, 1448, 1469, 1478, 1479, 1489, 1495, 1500, 1502, 1507, 1535, 1537, 1596, 1653, 1654, 1712, 1750, 3019, 3046, 3059, 3104, 3118, 3124, 3140, 3141, 3148, 3156, 3171, 3185, 3195, 3208, 3250, 3471, 3656
Zero-point energy: 759.5 kJ/mol
Entropy at 298.15 K (vibrations below 60 cm^-1 counted as 60): 576.7 J/(mol K)
Rotational constants (GHz): 0.667, 0.266, 0.207

## CC(=O)N[C@@H]1[N@@](C)[C@]1(C)C(=O)Nc1ccccc1, C13H17N3O2

Frequencies (harmonic, cm-1): 18, 28, 33, 48, 53, 78, 89, 105, 148, 159, 165, 198, 224, 264, 277, 317, 333, 344, 358, 374, 414, 445, 461, 518, 536, 575, 614, 625, 630, 671, 702, 745, 765, 773, 807, 836, 851, 878, 922, 926, 965, 986, 987, 1006, 1006, 1016, 1050, 1061, 1079, 1100, 1107, 1150, 1171, 1173, 1180, 1194, 1198, 1212, 1268, 1280, 1316, 1340, 1350, 1361, 1402, 1414, 1442, 1463, 1478, 1481, 1492, 1496, 1500, 1509, 1518, 1534, 1541, 1582, 1642, 1654, 1738, 1756, 3025, 3052, 3055, 3105, 3130, 3131, 3138, 3141, 3154, 3167, 3170, 3187, 3196, 3210, 3250, 3516, 3640
Zero-point energy: 758.3 kJ/mol
Entropy at 298.15 K (vibrations below 60 cm^-1 counted as 60): 583.7 J/(mol K)
Rotational constants (GHz): 0.592, 0.263, 0.219

## CC(=O)N[C@@H]1[N@](C)[C@@]1(C)C(=O)Nc1ccccc1, C13H17N3O2

Frequencies (harmonic, cm-1): 27, 30, 46, 61, 64, 78, 86, 115, 140, 146, 160, 203, 242, 262, 269, 304, 318, 352, 387, 414, 417, 433, 502, 519, 563, 567, 625, 626, 642, 692, 702, 750, 754, 769, 797, 827, 851, 859, 920, 923, 961, 971, 986, 1003, 1005, 1016, 1050, 1060, 1083, 1104, 1113, 1149, 1155, 1165, 1172, 1195, 1198, 1212, 1267, 1271, 1319, 1342, 1358, 1370, 1401, 1413, 1425, 1459, 1476, 1480, 1494, 1495, 1496, 1509, 1521, 1527, 1534, 1583, 1643, 1654, 1744, 1765, 3036, 3054, 3056, 3111, 3128, 3128, 3139, 3152, 3152, 3168, 3170, 3186, 3196, 3210, 3250, 3514, 3638
Zero-point energy: 758.9 kJ/mol
Entropy at 298.15 K (vibrations below 60 cm^-1 counted as 60): 582.8 J/(mol K)
Rotational constants (GHz): 0.920, 0.189, 0.176

## CC(=O)N[C@@H]1N[C@H]2CO[C@@]2([N+](=O)[O-])CO1, C7H11N3O5

Frequencies (harmonic, cm-1): 34, 46, 56, 73, 83, 132, 180, 197, 204, 284, 312, 335, 371, 407, 441, 449, 465, 504, 535, 603, 630, 657, 744, 767, 795, 844, 849, 897, 935, 958, 987, 1002, 1021, 1056, 1063, 1086, 1122, 1134, 1161, 1164, 1182, 1188, 1248, 1249, 1276, 1305, 1338, 1347, 1386, 1392, 1409, 1411, 1431, 1472, 1482, 1495, 1502, 1518, 1538, 1613, 1725, 3059, 3070, 3072, 3082, 3096, 3140, 3141, 3150, 3158, 3527, 3630
Zero-point energy: 533.7 kJ/mol
Entropy at 298.15 K (vibrations below 60 cm^-1 counted as 60): 493.8 J/(mol K)
Rotational constants (GHz): 1.075, 0.456, 0.410

## CC(=O)N[C@@H]1N[C@H]2CO[C@]2([N+](=O)[O-])CO1, C7H11N3O5

Frequencies (harmonic, cm-1): 50, 61, 72, 97, 135, 144, 201, 230, 240, 314, 329, 349, 386, 410, 453, 469, 537, 546, 564, 601, 647, 661, 674, 747, 796, 829, 859, 868, 891, 920, 958, 986, 1018, 1037, 1055, 1062, 1077, 1136, 1149, 1183, 1206, 1229, 1245, 1297, 1320, 1332, 1358, 1364, 1371, 1391, 1399, 1414, 1423, 1456, 1470, 1489, 1506, 1512, 1525, 1610, 1764, 3062, 3067, 3078, 3086, 3101, 3138, 3171, 3175, 3179, 3526, 3592
Zero-point energy: 535.9 kJ/mol
Entropy at 298.15 K (vibrations below 60 cm^-1 counted as 60): 479.4 J/(mol K)
Rotational constants (GHz): 1.310, 0.391, 0.373